Computed tautomeric equilibria (isolated molecules, 298.15 K, ±2 kJ/mol):

{"tautomer_a": "O=C1CC([N+](=O)[O-])CN1C1CC1", "tautomer_b": "O=C1CC(=[N+]([O-])O)CN1C1CC1", "delta_h_a_to_b_kj_per_mol": 43.0, "delta_g_a_to_b_kj_per_mol": 41.1, "b_at_equilibrium": "<1"}
{"tautomer_a": "O=C1CC([N+](=O)[O-])CN1C1CC1", "tautomer_b": "[O-][N+](O)=C1C=C(O)N(C2CC2)C1", "delta_h_a_to_b_kj_per_mol": 121.2, "delta_g_a_to_b_kj_per_mol": 120.4, "b_at_equilibrium": "<1"}
{"tautomer_a": "O=C1CC([N+](=O)[O-])CN1C1CC1", "tautomer_b": "O=[N+]([O-])C1C=C(O)N(C2CC2)C1", "delta_h_a_to_b_kj_per_mol": 93.7, "delta_g_a_to_b_kj_per_mol": 94.5, "b_at_equilibrium": "<1"}